Computed conformers (isolated molecules, atoms numbered as in the SMILES, hydrogens last, ±0.1 kcal/mol):

CO[C@@]1(Oc2ccccc2)CCC[C@@H]2CCCS[C@H]21

conformer: shape | energy above the lowest (kcal/mol)
- 1: C1-O2-C3-O4 -63°; O2-C3-O4-C5 175°; C3-O4-C5-C6 87°; O2 on C3 axial; O4 on C3 equatorial; C15 on C14 equatorial; S18 on C19 equatorial; C13 on C14 equatorial; C3 on C19 equatorial | 0.00
- 2: C1-O2-C3-O4 46°; O2-C3-O4-C5 64°; C3-O4-C5-C6 155°; O2 on C3 axial; O4 on C3 equatorial; C15 on C14 equatorial; S18 on C19 equatorial; C13 on C14 equatorial; C3 on C19 equatorial | 0.22
- 3: C1-O2-C3-O4 -63°; O2-C3-O4-C5 -62°; C3-O4-C5-C6 63°; O2 on C3 axial; O4 on C3 equatorial; C15 on C14 equatorial; S18 on C19 equatorial; C13 on C14 equatorial; C3 on C19 equatorial | 1.13
- 4: C1-O2-C3-O4 -79°; O2-C3-O4-C5 14°; C3-O4-C5-C6 -61°; O2 on C3 axial; O4 on C3 equatorial; C15 on C14 equatorial; S18 on C19 equatorial; C13 on C14 equatorial; C3 on C19 equatorial | 2.27
- 5: C1-O2-C3-O4 -61°; O2-C3-O4-C5 -152°; C3-O4-C5-C6 -41°; O2 on C3 axial; O4 on C3 equatorial; C15 on C14 equatorial; S18 on C19 equatorial; C13 on C14 equatorial; C3 on C19 equatorial | 2.30

CO[C@@]1(Oc2ccccc2)CCC[C@H]2CCCS[C@@H]21

- 1: C1-O2-C3-O4 -59°; O2-C3-O4-C5 -65°; C3-O4-C5-C6 46° | 0.00
- 2: C1-O2-C3-O4 42°; O2-C3-O4-C5 67°; C3-O4-C5-C6 150° | 0.60
- 3: C1-O2-C3-O4 46°; O2-C3-O4-C5 67°; C3-O4-C5-C6 -34° | 1.73
- 4: C1-O2-C3-O4 162°; O2-C3-O4-C5 72°; C3-O4-C5-C6 141° | 2.15

CO[C@@]1(Oc2ccncc2)OC1(F)F

- 1: C1-O2-C3-O4 -59°; O2-C3-O4-C5 -72°; C3-O4-C5-C6 180° | 0.00
- 2: C1-O2-C3-O4 59°; O2-C3-O4-C5 61°; C3-O4-C5-C6 -170° | 0.80
- 3: C1-O2-C3-O4 -59°; O2-C3-O4-C5 101°; C3-O4-C5-C6 178° | 2.92
- 4: C1-O2-C3-O4 -105°; O2-C3-O4-C5 59°; C3-O4-C5-C6 72° | 3.18

CO[C@@]1(Oc2nnn[nH]2)CCN[C@@H](C)[C@@H]1Oc1ccccc1

- 1: C1-O2-C3-O4 -63°; O2-C3-O4-C5 -71°; C3-O4-C5-N6 21°; C13-C15-O16-C17 79°; C15-O16-C17-C18 48°; O2 on C3 axial; O4 on C3 equatorial; C14 on C13 axial; O16 on C15 axial | 0.00
- 2: C1-O2-C3-O4 63°; O2-C3-O4-C5 -101°; C3-O4-C5-N6 38°; C13-C15-O16-C17 72°; C15-O16-C17-C18 49°; O2 on C3 axial; O4 on C3 equatorial; C14 on C13 axial; O16 on C15 axial | 0.68
- 3: C1-O2-C3-O4 60°; O2-C3-O4-C5 61°; C3-O4-C5-N6 146°; C13-C15-O16-C17 105°; C15-O16-C17-C18 19°; O2 on C3 equatorial; O4 on C3 axial; C14 on C13 equatorial; O16 on C15 equatorial; hydrogen bond N9-H···O2 2.22 Å | 1.11
- 4: C1-O2-C3-O4 58°; O2-C3-O4-C5 54°; C3-O4-C5-N6 18°; C13-C15-O16-C17 109°; C15-O16-C17-C18 170°; O2 on C3 equatorial; O4 on C3 axial; C14 on C13 equatorial; O16 on C15 equatorial | 1.81
- 5: C1-O2-C3-O4 52°; O2-C3-O4-C5 66°; C3-O4-C5-N6 -19°; C13-C15-O16-C17 136°; C15-O16-C17-C18 16°; O2 on C3 axial; O4 on C3 equatorial; C14 on C13 axial; O16 on C15 axial | 2.18

CO[C@@]1(Oc2nnn[nH]2)CCN[C@@H](C)[C@H]1Oc1ccccc1

- 1: C1-O2-C3-O4 64°; O2-C3-O4-C5 62°; C3-O4-C5-N6 146°; C13-C15-O16-C17 -116°; C15-O16-C17-C18 24°; O2 on C3 equatorial; O4 on C3 axial; C14 on C13 equatorial; O16 on C15 axial; hydrogen bond N9-H···O2 2.22 Å | 0.00
- 2: C1-O2-C3-O4 52°; O2-C3-O4-C5 59°; C3-O4-C5-N6 0°; C13-C15-O16-C17 -139°; C15-O16-C17-C18 55°; O2 on C3 equatorial; O4 on C3 axial; C14 on C13 equatorial; O16 on C15 axial | 1.86
- 3: C1-O2-C3-O4 61°; O2-C3-O4-C5 57°; C3-O4-C5-N6 16°; C13-C15-O16-C17 -120°; C15-O16-C17-C18 30°; O2 on C3 equatorial; O4 on C3 axial; C14 on C13 equatorial; O16 on C15 axial | 1.99
- 4: C1-O2-C3-O4 -151°; O2-C3-O4-C5 67°; C3-O4-C5-N6 117°; C13-C15-O16-C17 -131°; C15-O16-C17-C18 -25°; O2 on C3 equatorial; O4 on C3 axial; C14 on C13 equatorial; O16 on C15 axial | 2.28
- 5: C1-O2-C3-O4 59°; O2-C3-O4-C5 60°; C3-O4-C5-N6 150°; C13-C15-O16-C17 -121°; C15-O16-C17-C18 -36°; O2 on C3 axial; O4 on C3 equatorial; C14 on C13 axial; O16 on C15 equatorial; hydrogen bond N9-H···O2 2.22 Å | 4.57

CO[C@@]1(Oc2nnn[nH]2)CCN[C@H](C)[C@H]1Oc1ccccc1

- 1: C1-O2-C3-O4 -68°; O2-C3-O4-C5 -170°; C3-O4-C5-N6 -22°; C13-C15-O16-C17 -154°; C15-O16-C17-C18 52°; O2 on C3 axial; O4 on C3 equatorial; C14 on C13 equatorial; O16 on C15 equatorial | 0.00
- 2: C1-O2-C3-O4 -65°; O2-C3-O4-C5 -30°; C3-O4-C5-N6 161°; C13-C15-O16-C17 -119°; C15-O16-C17-C18 -40°; O2 on C3 axial; O4 on C3 equatorial; C14 on C13 equatorial; O16 on C15 equatorial | 0.50
- 3: C1-O2-C3-O4 62°; O2-C3-O4-C5 180°; C3-O4-C5-N6 -12°; C13-C15-O16-C17 -104°; C15-O16-C17-C18 158°; O2 on C3 axial; O4 on C3 equatorial; C14 on C13 equatorial; O16 on C15 equatorial | 1.69
- 4: C1-O2-C3-O4 56°; O2-C3-O4-C5 51°; C3-O4-C5-N6 21°; C13-C15-O16-C17 -138°; C15-O16-C17-C18 -10°; O2 on C3 axial; O4 on C3 equatorial; C14 on C13 equatorial; O16 on C15 equatorial | 2.72